**Vibrations, computed (isolated molecules, harmonic)**

COC(=O)[C@H](C1CCCCC1)[C@H]1CC[C@@H]2CC[C@]21C, C17H28O2:

Harmonic vibrations (cm^-1): 30, 41, 58, 73, 79, 89, 133, 158, 176, 183, 216, 222, 232, 263, 268, 281, 309, 323, 340, 360, 385, 430, 433, 441, 473, 514, 539, 585, 599, 666, 706, 776, 796, 798, 806, 820, 836, 863, 874, 883, 890, 903, 909, 929, 936, 941, 952, 977, 992, 998, 1014, 1032, 1056, 1062, 1068, 1092, 1099, 1108, 1129, 1147, 1154, 1169, 1177, 1184, 1192, 1196, 1204, 1214, 1222, 1228, 1244, 1249, 1260, 1268, 1286, 1296, 1298, 1307, 1310, 1321, 1324, 1331, 1343, 1372, 1376, 1388, 1391, 1394, 1408, 1410, 1422, 1434, 1476, 1483, 1484, 1486, 1490, 1493, 1495, 1497, 1503, 1503, 1507, 1510, 1514, 1523, 1782, 2987, 3005, 3013, 3013, 3017, 3021, 3032, 3034, 3048, 3056, 3060, 3062, 3066, 3067, 3072, 3073, 3077, 3080, 3083, 3089, 3099, 3100, 3116, 3119, 3121, 3142, 3144, 3175
Zero-point energy: 267.9 kcal/mol
Entropy at 298.15 K (vibrations below 60 cm^-1 counted as 60): 580.1 J/(mol K)
Rotational constants (GHz): 0.580, 0.270, 0.218

CC(C)c1cc(/C(=C\O)C(F)F)ncc1S, C11H13F2NOS:

Harmonic vibrations (cm^-1): 36, 41, 76, 89, 108, 126, 153, 170, 196, 205, 222, 224, 236, 273, 301, 340, 368, 384, 415, 418, 461, 491, 574, 585, 598, 630, 702, 725, 773, 778, 853, 904, 910, 926, 937, 947, 965, 978, 980, 1057, 1065, 1080, 1111, 1143, 1171, 1192, 1233, 1260, 1275, 1289, 1325, 1347, 1356, 1364, 1404, 1408, 1426, 1428, 1451, 1495, 1501, 1509, 1513, 1520, 1532, 1567, 1638, 1699, 2710, 3041, 3042, 3044, 3105, 3116, 3118, 3126, 3130, 3160, 3166, 3214, 3219
Zero-point energy: 141.0 kcal/mol
Entropy at 298.15 K (vibrations below 60 cm^-1 counted as 60): 534.7 J/(mol K)
Rotational constants (GHz): 0.730, 0.300, 0.232

C=C[C@H](O/C=C/C#N)c1cccs1, C10H9NOS:

Harmonic vibrations (cm^-1): 38, 48, 80, 106, 127, 137, 153, 207, 249, 283, 337, 420, 454, 505, 513, 549, 588, 619, 643, 663, 718, 743, 780, 794, 847, 876, 918, 962, 969, 974, 996, 1019, 1055, 1060, 1080, 1104, 1228, 1237, 1255, 1309, 1317, 1335, 1344, 1368, 1407, 1452, 1480, 1579, 1675, 1696, 2276, 3009, 3154, 3175, 3202, 3210, 3227, 3232, 3249, 3255
Zero-point energy: 103.3 kcal/mol
Entropy at 298.15 K (vibrations below 60 cm^-1 counted as 60): 469.4 J/(mol K)
Rotational constants (GHz): 0.986, 0.512, 0.397

COC(=O)c1ccc2cccc(CO)c2c1, C13H12O3:

Harmonic vibrations (cm^-1): 40, 64, 87, 110, 124, 146, 165, 190, 237, 260, 300, 307, 326, 361, 422, 445, 493, 495, 518, 532, 598, 632, 666, 730, 761, 781, 796, 813, 860, 881, 908, 928, 936, 975, 990, 999, 1010, 1048, 1075, 1095, 1144, 1159, 1186, 1188, 1202, 1224, 1232, 1260, 1296, 1322, 1351, 1382, 1405, 1417, 1427, 1476, 1481, 1495, 1496, 1508, 1521, 1550, 1631, 1644, 1674, 1775, 3032, 3065, 3095, 3147, 3173, 3180, 3180, 3182, 3202, 3215, 3230, 3834
Zero-point energy: 140.2 kcal/mol
Entropy at 298.15 K (vibrations below 60 cm^-1 counted as 60): 493.9 J/(mol K)
Rotational constants (GHz): 0.908, 0.362, 0.264